**Acidities of CCNC(=O)C(N)N (computed, isolated molecules, 298.15 K, ±0.02 eV)**

{"ion_formed": "CC[N-]C(=O)C(N)N", "atom": "N", "deprotonation_enthalpy_ev": 15.457}
{"ion_formed": "CCNC(=O)C([NH-])N", "atom": "N", "deprotonation_enthalpy_ev": 16.329}
{"ion_formed": "CCNC(=O)[C-](N)N", "atom": "C", "deprotonation_enthalpy_ev": 16.456}